## Geometry (calculated, gas phase, Å, at the energy minimum)

27
C13H13N
C -0.549 1.630 -1.231
C -0.950 0.323 -0.958
C 0.041 1.962 -2.443
H 2.474 -0.259 2.768
H -1.057 -1.674 -1.743
C 0.845 1.307 -4.663
C -0.746 -0.655 -1.935
H 0.348 0.887 2.120
N 1.338 1.576 -5.676
H -1.131 -1.139 2.166
H -2.459 -0.642 0.191
H -0.008 -1.101 -3.904
H -0.702 2.399 -0.486
C -1.560 -0.048 0.365
H 1.860 -1.766 2.119
H -1.872 0.860 0.886
C -0.158 -0.341 -3.151
C 0.925 -1.118 3.873
H -0.100 -1.543 5.850
C 0.641 -0.051 1.642
C 0.238 0.973 -3.407
C 0.374 -1.341 4.922
H -0.304 -1.758 0.748
H 0.347 2.977 -2.649
C 1.560 -0.827 2.589
H 1.208 0.209 0.746
C -0.602 -0.839 1.260
SMILES: C#CCCCCc1ccc(C#N)cc1

23
C11H12
H 1.641 -1.523 -1.047
C -2.955 -1.135 0.274
H -0.645 -1.480 -2.182
C 2.424 1.983 2.018
H 1.363 2.753 -0.901
C -0.198 -0.887 -0.169
C -0.743 -0.630 1.088
H 1.062 0.647 -2.093
H -0.089 -0.325 1.895
H 1.818 -0.738 0.516
H -4.018 -1.232 0.444
C 1.844 1.939 0.961
H 0.080 1.821 -0.150
C -1.055 -1.272 -1.201
H 2.930 2.036 2.949
H -2.517 -0.550 2.291
C -2.112 -0.753 1.310
C 1.273 -0.703 -0.428
H -3.070 -1.701 -1.795
C 1.581 0.620 -1.133
H 2.651 0.677 -1.338
C 1.157 1.850 -0.326
C -2.422 -1.396 -0.985
SMILES: C#CCCCc1ccccc1

25
C9H16
H 2.910 -1.296 2.570
H -0.810 -0.444 0.821
H 3.343 1.656 1.723
C -1.620 -0.740 -1.789
C -0.706 0.296 -1.191
H -3.473 -1.829 -1.191
H -2.896 0.745 -2.823
H 1.682 1.103 -0.030
C 2.783 -0.491 1.863
H 3.084 1.065 3.425
H -1.141 -1.673 -2.056
H 3.164 -0.693 0.872
H 0.061 0.578 -1.918
H 0.352 1.777 0.892
H 0.521 -1.100 -0.109
C -2.763 -0.315 -2.662
C -3.028 -0.850 -1.279
C 0.902 0.852 0.696
C 1.557 0.369 1.962
H -1.287 1.201 -0.985
H 0.875 0.128 2.768
H -3.334 -0.142 -0.521
C -0.039 -0.182 0.092
H -3.026 -0.939 -3.503
C 2.889 0.922 2.374
SMILES: C(CC1CC1)CC1CC1

18
C6H12
H 0.195 -0.245 -2.580
H 1.316 1.116 0.753
H 1.895 0.276 -0.680
H 1.850 -1.244 1.220
H -0.291 -1.944 2.281
H -0.879 -1.106 -1.494
H -1.173 -0.756 1.320
C 0.902 -0.996 0.739
C -0.210 -0.982 1.777
C -0.845 1.881 -0.405
C -0.173 0.774 -0.730
H -0.522 2.510 0.414
H -1.474 0.304 -2.374
H -0.022 -0.220 2.535
H 0.715 -1.785 0.008
C -0.612 -0.112 -1.857
C 1.058 0.347 0.021
H -1.730 2.183 -0.949
SMILES: C=C(C)CCC